Calculated positions (Å) and forces (kJ/mol/Å, ±0.9), a distorted molecule. Atoms in the order of the SMILES, hydrogens last

## Cc1ccc(/C=C/N(C)CCCO)cc1

Energy above the relaxed shape: 158.5 kJ/mol

| atom | x (Å) | y (Å) | z (Å) | Fx (kJ/mol/Å) | Fy (kJ/mol/Å) | Fz (kJ/mol/Å) |
| --- | --- | --- | --- | --- | --- | --- |
| C1 | 0.504 | 2.199 | -5.128 | -345.1 | 327.2 | 290.1 |
| C2 | 0.530 | 1.718 | -3.666 | 226.9 | 132.7 | -100.4 |
| C3 | 1.323 | 2.442 | -2.714 | -135.2 | -47.3 | -113.2 |
| C4 | 1.427 | 1.972 | -1.425 | 41.6 | 1.5 | 57.9 |
| C5 | 0.848 | 0.776 | -1.001 | -124.1 | -59.7 | -202.4 |
| C6 | 0.982 | 0.322 | 0.356 | 16.2 | -60.2 | 49.2 |
| C7 | 0.498 | -0.863 | 0.824 | 158.6 | 159.3 | 278.5 |
| N8 | 0.708 | -1.273 | 2.183 | -380.3 | -441.3 | -537.6 |
| C9 | 1.360 | -0.552 | 3.092 | -87.3 | 354.1 | 114.6 |
| C10 | -0.234 | -2.349 | 2.599 | -58.1 | 87.2 | -73.6 |
| C11 | -1.481 | -1.806 | 3.273 | 57.3 | 509.1 | -105.5 |
| C12 | -2.293 | -0.776 | 2.351 | 3.7 | -244.5 | -80.3 |
| O13 | -2.678 | -1.536 | 1.153 | -25.5 | 84.9 | 7.4 |
| C14 | 0.098 | 0.058 | -2.004 | 142.4 | 62.6 | 42.6 |
| C15 | 0.031 | 0.479 | -3.333 | -82.3 | 24.9 | 136.0 |
| H16 | 0.961 | 3.227 | -5.236 | -63.7 | -101.3 | 18.9 |
| H17 | 0.954 | 1.594 | -5.778 | 180.7 | -256.5 | -231.1 |
| H18 | -0.617 | 2.243 | -5.405 | 166.7 | 19.4 | 6.1 |
| H19 | 1.758 | 3.399 | -3.007 | -3.3 | -33.7 | 9.3 |
| H20 | 2.026 | 2.512 | -0.705 | 3.5 | 18.3 | 6.4 |
| H21 | 1.588 | 0.972 | 0.989 | -23.4 | -26.2 | 4.6 |
| H22 | -0.100 | -1.512 | 0.249 | -48.4 | -62.8 | -41.7 |
| H23 | 1.468 | -1.063 | 3.981 | 2.4 | -98.2 | 192.2 |
| H24 | 0.827 | 0.427 | 3.251 | 53.6 | -32.6 | 39.9 |
| H25 | 2.299 | -0.343 | 2.740 | 249.7 | 84.6 | -70.3 |
| H26 | -0.586 | -2.981 | 1.752 | 62.9 | 67.7 | 23.4 |
| H27 | 0.257 | -3.000 | 3.273 | 68.2 | -65.7 | 77.2 |
| H28 | -1.214 | -1.050 | 4.073 | -1.0 | -133.7 | -11.0 |
| H29 | -2.128 | -2.524 | 3.602 | -147.3 | -187.4 | 101.7 |
| H30 | -1.656 | 0.012 | 2.014 | 52.8 | 64.2 | 11.7 |
| H31 | -3.197 | -0.365 | 2.816 | 31.1 | -24.0 | 23.7 |
| H32 | -3.044 | -0.915 | 0.492 | 34.9 | -50.7 | 67.4 |
| H33 | -0.272 | -0.913 | -1.790 | -46.9 | -59.9 | 34.8 |
| H34 | -0.589 | -0.083 | -4.013 | 18.5 | -12.1 | -26.7 |